Computed reaction energies (isolated molecules, 298.15 K, ±0.6 kcal/mol):

reaction: heat of reaction (kcal/mol), Gibbs energy of reaction (kcal/mol), log10 K
CC(C)OC(=O)CCO + C -> CC(C)OC=O + CCCO: 12.0, 9.4, -6.9
CC(C)OC(=O)CCl + C -> CC(=O)OC(C)C + CCl: -0.9, -2.6, 1.9
CC(C)OC(=O)COC(F)(F)F + C -> CC + CCOC(=O)COC(F)(F)F: 6.8, 5.6, -4.1
CC(C)OC(=O)COc1ccccc1 + O[N+](=O)[O-] -> CC(C)OC(=O)COc1ccccc1[N+](=O)[O-] + O: -24.9, -23.2, 17.0
CC(C)OC(=O)CP(C)C + O -> CC(C)O + CP(C)CC(=O)O: 4.9, 3.2, -2.4
CC(C)OC(=O)CS + O -> CC(C)O + O=C(O)CS: 5.1, 3.3, -2.4